# Electron affinities of radicals, computed (isolated molecules, 298.15 K, ±0.5 kcal/mol)

radical,anion,electron affinity (kcal/mol)
C1CC(C2=N[N]CC2)C1,C1CC(C2=N[N-]CC2)C1,25.4
[CH2]C(=O)NCC(=O)CCO,[CH2-]C(=O)NCC(=O)CCO,50.1
CSCC(=O)N(C)[CH]C(=O)O,CSCC(=O)N(C)[CH-]C(=O)O,51.2
CC(=O)N[CH]C(=O)CCO,CC(=O)N[CH-]C(=O)CCO,51.8
[O]CC=NCS,[O-]CC=NCS,54.1
CS[CH]C(=O)N(C)CC(=O)O,CS[CH-]C(=O)N(C)CC(=O)O,54.6
[CH2]C(=O)OC1CC(C(C)=O)C(=O)O1,[CH2-]C(=O)OC1CC(C(C)=O)C(=O)O1,56.5
OCC=NC[S],OCC=NC[S-],56.8
[CH2]C(=O)C1CC(OC(C)=O)OC1=O,[CH2-]C(=O)C1CC(OC(C)=O)OC1=O,57.9
CC(=O)NCC(=O)[CH]CO,CC(=O)NCC(=O)[CH-]CO,60.5
Cc1ccc(C2=N[N]C=C2)cc1,Cc1ccc(-c2cc[n-]n2)cc1,66.3
CC(=O)OC1C[C](C(C)=O)C(=O)O1,CC(=O)OC1C[C-](C(C)=O)C(=O)O1,70.3
O=[N+]([O-])C1CN=N[N]1,O=[N+]([O-])C1CN=N[N-]1,71.9
CC(=O)[N]CC(=O)CCO,CC(=O)[N-]CC(=O)CCO,75.7
CSCC(=O)N(C)CC([O])=O,CSCC(=O)N(C)CC(=O)[O-],91.5